Bonds broken and formed, calculated (gas phase, 298.15 K, bond dissociation enthalpies in kJ/mol, machine-learned potential, ±2 kJ/mol):

CN(C)C1CC(C(N)=O)CCC1=O + [H][H] → NC(=O)C1CCC(=O)CC1 + CNC; broken C-N in CN(C)C1CC(C(N)=O)CCC1=O 302.4, H-H in [H][H] 435.4; formed C-H in NC(=O)C1CCC(=O)CC1 390.3, N-H in CNC 392.6; ΔH 737.8 - 782.9 = -45.1 kJ/mol